## Bond strengths (computed, gas phase, 298.15 K, from a machine-learned potential, ±0.5 kcal/mol)

### N#CCCOC=CBr

| bond | radicals formed | bond dissociation enthalpy (kcal/mol) |
| --- | --- | --- |
| C-O | [CH2]CC#N + [O]C=CBr | 61.0 |
| C-Br | [CH]=COCCC#N + [Br] | 78.9 |
| C-C | [CH2]C#N + [CH2]OC=CBr | 80.7 |
| C-H | N#C[CH]COC=CBr + [H] | 94.5 |
| C-H | N#CC[CH]OC=CBr + [H] | 97.4 |
| C-O | N#CCC[O] + [CH]=CBr | 97.5 |
| C-H | N#CCCO[C]=CBr + [H] | 107.1 |
| C-H | N#CCCOC=[C]Br + [H] | 109.7 |
| C-C | [C]#N + [CH2]COC=CBr | 120.2 |

### O=CC(C(=O)O)C(=O)O

| bond | radicals formed | bond dissociation enthalpy (kcal/mol) |
| --- | --- | --- |
| C-C | [CH]=O + O=C(O)[CH]C(=O)O | 73.5 |
| C-C | O=C[CH]C(=O)O + O=[C]O | 79.8 |
| C-H | O=C[C](C(=O)O)C(=O)O + [H] | 86.9 |
| C-H | O=[C]C(C(=O)O)C(=O)O + [H] | 93.5 |
| C-O | O=[C]C(C=O)C(=O)O + [OH] | 112.1 |
| O-H | [O]C(=O)C(C=O)C(=O)O + [H] | 114.3 |

### C#C[SiH2]C

| bond | radicals formed | bond dissociation enthalpy (kcal/mol) |
| --- | --- | --- |
| C-Si | C#C[SiH2] + [CH3] | 89.5 |
| Si-H | C#C[SiH]C + [H] | 92.1 |
| C-H | C#C[SiH2][CH2] + [H] | 101.9 |
| C-Si | [C]#C + C[SiH2] | 129.4 |
| C-H | [C]#C[SiH2]C + [H] | 131.4 |